## Conformers, calculated (gas phase, atoms numbered as in the SMILES, hydrogens last, ±0.4 kJ/mol)

### Cc1c(B(O)O)ccc2cc(NCc3csnn3)c3[nH]ncc3c12

conformer  shape                                                                                               energy above the lowest (kJ/mol)
1          C2-C3-B4-O5 39°; C3-B4-O5-H28 179°; C3-B4-O6-H29 7°; C10-C11-N12-C13 9°; C11-N12-C13-C14 177°       0.00
2          C2-C3-B4-O5 -144°; C3-B4-O5-H28 7°; C3-B4-O6-H29 178°; C10-C11-N12-C13 13°; C11-N12-C13-C14 69°     1.56
3          C2-C3-B4-O5 40°; C3-B4-O5-H28 179°; C3-B4-O6-H29 6°; C10-C11-N12-C13 -106°; C11-N12-C13-C14 60°     12.28
4          C2-C3-B4-O5 21°; C3-B4-O5-H28 179°; C3-B4-O6-H29 -177°; C10-C11-N12-C13 105°; C11-N12-C13-C14 -60°  12.47
5          C2-C3-B4-O5 -158°; C3-B4-O5-H28 -177°; C3-B4-O6-H29 178°; C10-C11-N12-C13 77°; C11-N12-C13-C14 62°  15.43

### Clc1ccc([C@@H](Br)COc2ccccc2)cc1

conformer  shape                                                                        energy above the lowest (kJ/mol)
1          C4-C5-C6-Br7 112°; C5-C6-C8-O9 62°; C6-C8-O9-C10 -179°; C8-O9-C10-C11 -180°  0.00
2          C4-C5-C6-Br7 125°; C5-C6-C8-O9 59°; C6-C8-O9-C10 76°; C8-O9-C10-C11 6°       0.10
3          C4-C5-C6-Br7 -65°; C5-C6-C8-O9 59°; C6-C8-O9-C10 -94°; C8-O9-C10-C11 130°    1.45
4          C4-C5-C6-Br7 -61°; C5-C6-C8-O9 173°; C6-C8-O9-C10 176°; C8-O9-C10-C11 4°     2.44
5          C4-C5-C6-Br7 118°; C5-C6-C8-O9 -65°; C6-C8-O9-C10 179°; C8-O9-C10-C11 -4°    5.33

### COc1cncc(C(C)(C)CCNc2nnsn2)c1

conformer  shape                                                                                             energy above the lowest (kJ/mol)
1          C1-O2-C3-C4 -178°; C6-C7-C8-C9 -4°; C7-C8-C11-C12 -61°; C8-C11-C12-N13 71°; C11-C12-N13-C14 67°   0.00
2          C1-O2-C3-C4 178°; C6-C7-C8-C9 102°; C7-C8-C11-C12 57°; C8-C11-C12-N13 -178°; C11-C12-N13-C14 68°  3.86
3          C1-O2-C3-C4 2°; C6-C7-C8-C9 180°; C7-C8-C11-C12 -72°; C8-C11-C12-N13 57°; C11-C12-N13-C14 62°     5.06
4          C1-O2-C3-C4 0°; C6-C7-C8-C9 61°; C7-C8-C11-C12 -59°; C8-C11-C12-N13 177°; C11-C12-N13-C14 72°     7.75
5          C1-O2-C3-C4 1°; C6-C7-C8-C9 -122°; C7-C8-C11-C12 -59°; C8-C11-C12-N13 -180°; C11-C12-N13-C14 73°  8.67

### C[S@@](=O)[C@@H]1COC(=O)[C@@H]1C#N

conformer  shape              energy above the lowest (kJ/mol)
1          C1-S2-C4-C5 -157°  0.00
2          C1-S2-C4-C5 -177°  5.10
3          C1-S2-C4-C5 -76°   11.30
4          C1-S2-C4-C5 -80°   13.77
5          C1-S2-C4-C5 70°    15.14

### C[S@@](=O)[C@@H]1COC(=O)[C@H]1C#N

conformer  shape              energy above the lowest (kJ/mol)
1          C1-S2-C4-C5 -61°   0.00
2          C1-S2-C4-C5 55°    3.85
3          C1-S2-C4-C5 -164°  5.87

### C[S@@](=O)[C@H]1COC(=O)[C@H]1C#N

conformer  shape              energy above the lowest (kJ/mol)
1          C1-S2-C4-C5 -61°   0.00
2          C1-S2-C4-C5 66°    10.46
3          C1-S2-C4-C5 166°   14.14
4          C1-S2-C4-C5 -39°   15.66
5          C1-S2-C4-C5 -165°  16.86